Geometry and vibrations of O/N=C/c1ccnnn1, C4H4N4O (computed, gas phase, Å, at the energy minimum)

13
O/N=C/c1ccnnn1 C4H4N4O
N -0.67 -1.13 2.58
H -1.29 1.45 -1.30
H 1.51 -0.85 0.02
O 0.40 1.51 -2.98
C 0.44 -1.31 1.84
C -0.42 0.11 0.21
N 0.58 0.75 -1.83
H 1.17 -1.98 2.27
H 1.22 1.36 -3.47
N -1.51 0.28 0.96
C 0.62 -0.71 0.62
C -0.43 0.85 -1.06
N -1.62 -0.33 2.13

Frequencies (harmonic, cm-1): 81, 155, 155, 266, 337, 382, 445, 447, 549, 682, 687, 806, 870, 894, 963, 979, 1006, 1014, 1027, 1091, 1154, 1245, 1288, 1333, 1413, 1466, 1575, 1616, 1676, 3162, 3203, 3228, 3834
Zero-point energy: 2.420 eV
Entropy at 298.15 K (vibrations below 60 cm^-1 counted as 60): 360.3 J/(mol K)
Rotational constants (GHz): 5.727, 0.929, 0.800